Relaxed molecules: calculated positions (Å); atoms in the order of the SMILES, hydrogens last

CN(C)[C@H]1N[C@H]1c1ccco1

atom	x (Å)	y (Å)	z (Å)
C1	-1.597	-0.250	-1.277
N2	-1.361	0.211	0.079
C3	-2.599	0.458	0.794
C4	-0.539	1.367	0.077
N5	0.229	1.588	1.295
C6	0.942	1.219	0.061
C7	1.586	-0.099	0.063
C8	1.617	-1.127	0.945
C9	2.390	-2.159	0.323
C10	2.767	-1.676	-0.886
O11	2.285	-0.415	-1.067
H12	-0.643	-0.457	-1.758
H13	-2.145	0.485	-1.886
H14	-2.178	-1.170	-1.248
H15	-3.217	1.232	0.313
H16	-3.179	-0.463	0.839
H17	-2.367	0.773	1.810
H18	-0.943	2.253	-0.420
H19	0.337	2.580	1.468
H20	1.495	1.992	-0.458
H21	1.135	-1.135	1.905
H22	2.635	-3.128	0.722
H23	3.353	-2.075	-1.693

O=C(O)Cc1cccc(Cl)c1

atom	x (Å)	y (Å)	z (Å)
O1	2.469	-1.006	-1.722
C2	1.325	-1.344	-1.581
O3	0.966	-2.595	-1.228
C4	0.127	-0.440	-1.726
C5	-0.201	0.190	-0.393
C6	0.601	1.212	0.112
C7	0.315	1.781	1.346
C8	-0.770	1.336	2.094
C9	-1.558	0.314	1.585
Cl10	-2.912	-0.254	2.502
C11	-1.285	-0.264	0.352
H12	1.786	-3.089	-1.104
H13	0.385	0.327	-2.452
H14	-0.720	-1.015	-2.090
H15	1.452	1.555	-0.462
H16	0.938	2.575	1.732
H17	-1.004	1.771	3.054
H18	-1.914	-1.060	-0.018

COC(=O)[C@H](O)C[S@](C)=O

atom	x (Å)	y (Å)	z (Å)
C1	-1.152	-2.852	-0.525
O2	-0.514	-1.904	0.343
C3	-1.087	-0.705	0.350
O4	-2.150	-0.434	-0.147
C5	-0.310	0.304	1.181
O6	-0.895	1.568	1.025
C7	1.182	0.332	0.888
S8	1.607	0.591	-0.860
C9	1.404	2.373	-0.928
O10	0.499	-0.006	-1.653
H11	-2.191	-2.987	-0.240
H12	-1.092	-2.491	-1.548
H13	-0.595	-3.774	-0.408
H14	-0.411	-0.030	2.222
H15	-1.715	1.410	0.536
H16	1.617	-0.630	1.154
H17	1.667	1.112	1.473
H18	1.585	2.652	-1.964
H19	0.401	2.639	-0.613
H20	2.155	2.831	-0.286

CS(=O)(=O)NC(=O)NCC#N

atom	x (Å)	y (Å)	z (Å)
C1	0.491	-0.051	-2.238
S2	-0.961	-0.827	-1.614
O3	-1.936	-0.889	-2.645
O4	-0.550	-1.996	-0.901
N5	-1.563	0.234	-0.504
C6	-0.949	0.639	0.699
O7	-1.156	1.745	1.145
N8	-0.172	-0.301	1.290
C9	0.666	0.072	2.400
C10	2.015	0.461	1.952
N11	3.062	0.745	1.554
H12	0.212	0.880	-2.721
H13	0.928	-0.741	-2.957
H14	1.182	0.121	-1.415
H15	-2.157	0.951	-0.897
H16	-0.068	-1.200	0.843
H17	0.750	-0.758	3.098
H18	0.207	0.915	2.911

CC[C@H]1C=C(CCO)C1

atom	x (Å)	y (Å)	z (Å)
C1	2.391	1.996	-0.830
C2	1.090	1.356	-1.294
C3	1.026	-0.124	-0.966
C4	0.874	-0.498	0.498
C5	-0.319	-1.092	0.329
C6	-1.310	-1.725	1.239
C7	-2.489	-0.788	1.479
O8	-2.088	0.409	2.119
C9	-0.364	-0.811	-1.163
H10	2.503	1.908	0.251
H11	2.427	3.055	-1.083
H12	3.249	1.511	-1.295
H13	0.240	1.856	-0.821
H14	0.973	1.489	-2.373
H15	1.836	-0.655	-1.472
H16	1.509	-0.357	1.363
H17	-1.680	-2.656	0.803
H18	-0.842	-1.958	2.196
H19	-3.215	-1.257	2.140
H20	-2.988	-0.569	0.529
H21	-1.312	0.734	1.655
H22	-0.361	-1.694	-1.803
H23	-1.151	-0.131	-1.496

NC/C=C\C1CC1

atom	x (Å)	y (Å)	z (Å)
N1	-1.240	-2.563	-0.121
C2	-1.230	-1.255	0.540
C3	-1.437	-0.177	-0.474
C4	-0.712	0.941	-0.583
C5	0.437	1.315	0.285
C6	1.682	1.862	-0.353
C7	1.700	0.494	0.269
H8	-0.434	-2.648	-0.726
H9	-1.170	-3.303	0.564
H10	-0.322	-1.055	1.115
H11	-2.066	-1.242	1.243
H12	-2.254	-0.346	-1.167
H13	-0.988	1.653	-1.354
H14	0.177	1.748	1.243
H15	2.209	2.657	0.150
H16	1.693	1.915	-1.432
H17	2.236	0.363	1.197
H18	1.721	-0.356	-0.398